Geometry and vibrations of C=C(C)C/C=N\O, C5H9NO, computed (gas phase, Å, at the energy minimum)

16
C5H9NO
C -0.608 0.779 0.058
H -1.658 2.394 0.910
C -0.859 2.074 0.257
H 2.278 0.327 0.528
H 0.144 -0.389 -1.575
C -1.400 -0.310 0.716
C 1.612 -0.308 -0.044
H -2.148 0.100 1.391
C 0.515 0.328 -0.844
H 0.925 1.188 -1.372
H -0.747 -0.979 1.277
N 1.863 -1.551 0.089
H 1.297 -3.229 -0.475
O 0.963 -2.346 -0.643
H -1.901 -0.921 -0.037
H -0.276 2.842 -0.235

Harmonic vibrations (cm^-1): 54, 64, 183, 193, 268, 373, 406, 437, 470, 592, 661, 729, 824, 900, 914, 918, 934, 996, 1023, 1070, 1098, 1222, 1299, 1324, 1340, 1390, 1419, 1451, 1479, 1490, 1499, 1700, 1714, 3035, 3063, 3098, 3121, 3132, 3144, 3176, 3233, 3850
Zero-point energy: 354.6 kJ/mol
Entropy at 298.15 K (vibrations below 60 cm^-1 counted as 60): 369.0 J/(mol K)
Rotational constants (GHz): 5.218, 1.652, 1.410